Conformers of CC[C@@]12CCCCO[C@@H]1CCN[C@H]2N(C)C (calculated, isolated molecules, atoms numbered as in the SMILES, hydrogens last, from a machine-learned potential, ±0.4 kJ/mol)

conformer,shape,relative energy (kJ/mol)
1,C1-C2-C3-C4 -74°; N12-C13-N14-C15 43°; C2 on C3 axial; C4 on C3 equatorial; O8 on C9 axial; N14 on C13 equatorial,0.0
2,C1-C2-C3-C4 33°; N12-C13-N14-C15 38°; C2 on C3 axial; C4 on C3 equatorial; O8 on C9 axial; N14 on C13 equatorial,6.7
3,C1-C2-C3-C4 54°; N12-C13-N14-C15 53°; C2 on C3 equatorial; C4 on C3 axial; O8 on C9 equatorial; N14 on C13 axial,12.4
4,C1-C2-C3-C4 -60°; N12-C13-N14-C15 -66°; C2 on C3 axial; C4 on C3 equatorial; O8 on C9 axial; N14 on C13 equatorial,15.6